**Vibrations, computed (gas phase, harmonic)**

Fc1cccc2ccc(C(F)(F)F)cc12, C11H6F4

Vibrational wavenumbers, cm⁻¹: 21, 73, 134, 161, 181, 253, 262, 292, 379, 406, 423, 483, 506, 513, 537, 571, 589, 589, 617, 696, 729, 749, 757, 803, 848, 870, 902, 906, 930, 982, 991, 1056, 1078, 1106, 1168, 1176, 1185, 1207, 1237, 1260, 1293, 1347, 1369, 1409, 1424, 1481, 1515, 1551, 1631, 1659, 1692, 3187, 3189, 3206, 3207, 3221, 3228
Zero-point energy: 90.4 kcal/mol
Entropy at 298.15 K (vibrations below 60 cm^-1 counted as 60): 440.5 J/(mol K)
Rotational constants (GHz): 1.277, 0.371, 0.302

NCC[C@H](Br)c1cccs1, C7H10BrNS

Vibrational wavenumbers, cm⁻¹: 29, 51, 93, 117, 168, 182, 245, 269, 280, 406, 479, 518, 578, 593, 654, 711, 725, 761, 818, 848, 870, 900, 915, 918, 1010, 1059, 1079, 1096, 1103, 1145, 1179, 1231, 1251, 1288, 1325, 1351, 1379, 1412, 1426, 1478, 1487, 1517, 1577, 1660, 3001, 3046, 3078, 3096, 3143, 3211, 3227, 3255, 3506, 3594
Zero-point energy: 100.6 kcal/mol
Entropy at 298.15 K (vibrations below 60 cm^-1 counted as 60): 439.0 J/(mol K)
Rotational constants (GHz): 0.895, 0.650, 0.454

C[S@](=O)CC(=O)C[C@@H](O)[N+](=O)[O-], C5H9NO5S

Vibrational wavenumbers, cm⁻¹: 44, 56, 70, 121, 132, 158, 182, 211, 224, 270, 316, 326, 369, 408, 434, 511, 562, 600, 678, 683, 706, 719, 756, 870, 879, 914, 935, 963, 1002, 1036, 1078, 1124, 1186, 1201, 1218, 1257, 1304, 1350, 1368, 1395, 1414, 1445, 1452, 1468, 1476, 1500, 1626, 1767, 3050, 3063, 3071, 3123, 3145, 3150, 3158, 3165, 3540
Zero-point energy: 97.5 kcal/mol
Entropy at 298.15 K (vibrations below 60 cm^-1 counted as 60): 469.9 J/(mol K)
Rotational constants (GHz): 1.482, 0.523, 0.458

CC(C)C/C=C/Br, C6H11Br

Vibrational wavenumbers, cm⁻¹: 60, 67, 126, 216, 231, 261, 264, 308, 386, 422, 491, 730, 764, 847, 906, 934, 956, 969, 980, 1058, 1137, 1153, 1202, 1229, 1278, 1301, 1326, 1372, 1382, 1408, 1423, 1481, 1494, 1501, 1511, 1516, 1672, 3015, 3020, 3027, 3030, 3065, 3098, 3104, 3113, 3119, 3160, 3212
Zero-point energy: 97.7 kcal/mol
Entropy at 298.15 K (vibrations below 60 cm^-1 counted as 60): 399.3 J/(mol K)
Rotational constants (GHz): 6.288, 0.514, 0.492